## Bonds broken and formed, calculated (gas phase, 298.15 K, bond dissociation enthalpies in kJ/mol, machine-learned potential, ±2 kJ/mol)

CC(Cl)OS(C)(=O)=O + hydrogen chloride, Cl → CS(=O)(=O)OC(Cl)Cl + methane, C
Broken: C-C in CC(Cl)OS(C)(=O)=O 396.7, Cl-H in hydrogen chloride, Cl 431.1
Formed: C-Cl in CS(=O)(=O)OC(Cl)Cl 326.1, C-H in methane, C 438.0
ΔH = 827.8 - 764.1 = 63.7 kJ/mol